Geometry and vibrations of FC(F)(F)c1ccc([C@H]2N[C@H]2c2cccs2)cc1, C13H10F3NS (computed, isolated molecules, Å, at the energy minimum)

Frequencies (harmonic, cm-1): 2, 16, 30, 43, 92, 114, 159, 172, 218, 245, 296, 357, 376, 400, 409, 449, 482, 510, 535, 580, 587, 595, 608, 642, 656, 679, 708, 732, 762, 778, 799, 837, 849, 857, 869, 876, 904, 915, 978, 992, 1037, 1046, 1065, 1089, 1095, 1103, 1119, 1133, 1177, 1179, 1205, 1206, 1236, 1241, 1275, 1300, 1327, 1341, 1356, 1359, 1410, 1432, 1440, 1490, 1563, 1577, 1625, 1670, 3136, 3155, 3183, 3187, 3208, 3209, 3216, 3225, 3256, 3476
Zero-point energy: 5.546 eV
Entropy at 298.15 K (vibrations below 60 cm^-1 counted as 60): 520.4 J/(mol K)
Rotational constants (GHz): 0.726, 0.221, 0.193

28
FC(F)(F)c1ccc([C@H]2N[C@H]2c2cccs2)cc1
F 3.6162 -2.9820 -1.9441
F 1.6913 -3.9029 -1.6692
C 1.1647 0.5455 0.4550
H -3.8652 -0.4112 -1.3540
H -4.8254 -0.1369 1.0781
C 0.7630 1.6863 1.3204
C 1.3529 -1.8398 0.1143
C -2.9477 0.9232 1.5869
F 2.0149 -2.5422 -3.3090
C -3.8627 0.2256 0.7532
H -3.1339 1.1675 2.6222
C 1.8765 -1.6119 -1.1538
C 2.2945 -2.7629 -2.0189
C 2.0605 -0.3146 -1.6170
H 1.2067 -2.8504 0.4650
H 1.4329 1.8818 2.1497
H -0.9289 2.4346 2.5142
H 2.4701 -0.1458 -2.6024
C 0.9998 -0.7616 0.9127
C -3.3906 0.0721 -0.5172
H -0.0126 2.7639 -0.2339
C -0.6733 2.0236 1.5458
C 1.7072 0.7593 -0.8101
H 1.8503 1.7698 -1.1694
S -1.8297 0.7530 -0.7007
C -1.7913 1.2756 0.9425
H 0.5667 -0.9326 1.8890
N 0.1931 2.9128 0.7507